Calculated bond dissociation enthalpy by substituent (isolated molecules, 298.15 K, from a machine-learned potential, ±1.7 kJ/mol)

substituent: molecule; product; bond dissociation enthalpy (kJ/mol)
H: CC(N)(O)[SiH3]; CC([NH])(O)[SiH3] + [H]; 407.4
4-aminophenyl: Nc1ccc(CC(N)(O)[SiH3])cc1; [NH]C(O)([SiH3])Cc1ccc(N)cc1 + [H]; 410.7
4-chlorophenyl: NC(O)([SiH3])Cc1ccc(Cl)cc1; [NH]C(O)([SiH3])Cc1ccc(Cl)cc1 + [H]; 409.7
hydroxy: NC(O)([SiH3])CO; [NH]C(O)([SiH3])CO + [H]; 410.1
acetoxy: CC(=O)OCC(N)(O)[SiH3]; CC(=O)OCC([NH])(O)[SiH3] + [H]; 405.8
4-methylphenyl: Cc1ccc(CC(N)(O)[SiH3])cc1; Cc1ccc(CC([NH])(O)[SiH3])cc1 + [H]; 407.9
phenoxy: NC(O)([SiH3])COc1ccccc1; [NH]C(O)([SiH3])COc1ccccc1 + [H]; 411.1
methoxy: COCC(N)(O)[SiH3]; COCC([NH])(O)[SiH3] + [H]; 410.4
2-furyl: NC(O)([SiH3])Cc1ccco1; [NH]C(O)([SiH3])Cc1ccco1 + [H]; 408.9